# Electron affinities of radicals (computed, isolated molecules, 298.15 K, from a machine-learned potential, ±0.5 kcal/mol)

| radical | anion | electron affinity (kcal/mol) |
| --- | --- | --- |
| C=CC1CCC[C]1C(C)=O | C=CC1CCC[C-]1C(C)=O | 36.4 |
| [CH2]C(=O)C1CCCC1C=C | C=CC1CCCC1C([CH2-])=O | 46.0 |
| C=CC1CCC[C]1C(N)=O | C=CC1CCC[C-]1C(N)=O | 31.7 |
| C=CC1CCCC1C([NH])=O | C=CC1CCCC1C([NH-])=O | 68.0 |